**Calculated conformers (gas phase, atoms numbered as in the SMILES, hydrogens last, ±0.4 kJ/mol)**

NC[C@@H]1C(=O)OC[C@@H]1B(O)O

conformer: shape | relative energy (kJ/mol)
1: H12-N1-C2-C3 -179°; N1-C2-C3-C4 63°; C7-C8-B9-O10 115°; C8-B9-O10-H20 -178°; C8-B9-O11-H21 -6°; hydrogen bond O11-H···N1 1.84 Å | 0.00
2: H12-N1-C2-C3 180°; N1-C2-C3-C4 62°; C7-C8-B9-O10 117°; C8-B9-O10-H20 1°; C8-B9-O11-H21 -6°; hydrogen bond O11-H···N1 1.86 Å | 12.77
3: H12-N1-C2-C3 79°; N1-C2-C3-C4 180°; C7-C8-B9-O10 146°; C8-B9-O10-H20 9°; C8-B9-O11-H21 178° | 19.75

NC[C@@H]1C(=O)OC[C@H]1B(O)O

1: H12-N1-C2-C3 180°; N1-C2-C3-C4 96°; C7-C8-B9-O10 7°; C8-B9-O10-H20 179°; C8-B9-O11-H21 0°; hydrogen bond O11-H···N1 1.99 Å | 0.00
2: H12-N1-C2-C3 167°; N1-C2-C3-C4 58°; C7-C8-B9-O10 155°; C8-B9-O10-H20 0°; C8-B9-O11-H21 -179° | 13.69
3: H12-N1-C2-C3 166°; N1-C2-C3-C4 -177°; C7-C8-B9-O10 -134°; C8-B9-O10-H20 -178°; C8-B9-O11-H21 2° | 16.49

NC[C@@H]1C(=O)OC[C@@H]1Cc1ccccc1

1: H16-N1-C2-C3 -176°; N1-C2-C3-C4 179°; C7-C8-C9-C10 67°; C8-C9-C10-C11 -107° | 0.00
2: H16-N1-C2-C3 172°; N1-C2-C3-C4 57°; C7-C8-C9-C10 176°; C8-C9-C10-C11 124° | 1.95
3: H16-N1-C2-C3 -71°; N1-C2-C3-C4 -174°; C7-C8-C9-C10 65°; C8-C9-C10-C11 73° | 2.80
4: H16-N1-C2-C3 165°; N1-C2-C3-C4 -171°; C7-C8-C9-C10 169°; C8-C9-C10-C11 123° | 3.32
5: H16-N1-C2-C3 -66°; N1-C2-C3-C4 -64°; C7-C8-C9-C10 63°; C8-C9-C10-C11 77° | 5.69

NC[C@@H]1C(=O)OC[C@H]1Cc1ccccc1

1: H16-N1-C2-C3 167°; N1-C2-C3-C4 57°; C7-C8-C9-C10 -61°; C8-C9-C10-C11 -71° | 0.00
2: H16-N1-C2-C3 63°; N1-C2-C3-C4 -71°; C7-C8-C9-C10 -63°; C8-C9-C10-C11 -77° | 2.63
3: H16-N1-C2-C3 65°; N1-C2-C3-C4 -72°; C7-C8-C9-C10 -179°; C8-C9-C10-C11 -102°; hydrogen bond N1-H···O5 2.30 Å | 2.84
4: H16-N1-C2-C3 165°; N1-C2-C3-C4 60°; C7-C8-C9-C10 179°; C8-C9-C10-C11 73° | 4.47
5: H16-N1-C2-C3 -62°; N1-C2-C3-C4 54°; C7-C8-C9-C10 -62°; C8-C9-C10-C11 102° | 5.33

NC[C@@H]1COC(=O)[C@@H]1N

1: H10-N1-C2-C3 178°; N1-C2-C3-C4 64°; C6-C8-N9-H18 66° | 0.00
2: H10-N1-C2-C3 168°; N1-C2-C3-C4 -172°; C6-C8-N9-H18 150°; hydrogen bond N1-H···N9 2.29 Å | 3.03
3: H10-N1-C2-C3 80°; N1-C2-C3-C4 57°; C6-C8-N9-H18 38° | 3.36
4: H10-N1-C2-C3 64°; N1-C2-C3-C4 172°; C6-C8-N9-H18 56° | 5.84
5: H10-N1-C2-C3 170°; N1-C2-C3-C4 -66°; C6-C8-N9-H18 66° | 6.13

NC[C@@H]1COC(=O)[C@@H]1S

1: H10-N1-C2-C3 -75°; N1-C2-C3-C4 180°; C6-C8-S9-H18 55° | 0.00
2: H10-N1-C2-C3 -72°; N1-C2-C3-C4 -60°; C6-C8-S9-H18 51° | 1.38
3: H10-N1-C2-C3 56°; N1-C2-C3-C4 178°; C6-C8-S9-H18 53° | 2.59
4: H10-N1-C2-C3 -75°; N1-C2-C3-C4 -64°; C6-C8-S9-H18 34° | 2.74
5: H10-N1-C2-C3 -54°; N1-C2-C3-C4 58°; C6-C8-S9-H18 36° | 3.36